Relaxed molecules, calculated positions (Å). Atoms in no particular order

atom x y z
O1 0.216 2.091 -0.815
N2 -1.329 0.079 -2.126
C3 -0.579 -0.003 0.179
H4 -0.466 -1.069 2.102
H5 0.370 -1.856 0.770
C6 1.388 -0.154 1.575
C7 0.369 1.168 -0.048
O8 2.219 -0.460 2.385
H9 2.212 1.646 0.828
H10 -1.105 1.060 -2.077
O11 -0.915 -1.945 -1.188
C12 -0.937 -0.734 -1.120
H13 -1.509 0.421 0.562
C14 0.119 -0.890 1.204
H15 -1.499 -0.348 -3.019
N16 1.444 0.995 0.786

Bonds of each atom but hydrogen, with their lengths:
O1: C7 1.210
N2: H10 1.007, C12 1.352, H15 1.004
C3: C7 1.524, C12 1.533, H13 1.091, C14 1.525
C6: O8 1.200, C14 1.513, N16 1.395
C7: O1 1.210, C3 1.524, N16 1.372
O8: C6 1.200
O11: C12 1.213
C12: N2 1.352, C3 1.533, O11 1.213
C14: C3 1.525, H4 1.087, H5 1.088, C6 1.513
N16: C6 1.395, C7 1.372, H9 1.008

Double bonds: O1=C7, C6=O8, O11=C12

SMILES: NC(=O)[C@H]1CC(=O)NC1=O

Atoms in the order of the SMILES: N2, C12, O11, C3, C14, C6, O8, N16, C7, O1

atom x y z
N1 0.481 1.460 0.554
H2 2.594 -1.301 -0.292
H3 -1.850 -3.032 1.394
N4 1.804 -0.804 0.096
H5 -0.661 3.156 0.309
C6 0.024 0.784 -0.521
C7 -0.028 -1.519 -1.483
H8 1.242 1.036 1.059
H9 0.577 -2.271 -1.990
C10 0.886 -0.400 -0.961
H11 1.333 -1.442 0.728
S12 -1.722 1.981 2.107
H13 -0.727 -1.095 -2.202
H14 0.327 3.116 1.781
O15 -0.983 1.106 -1.135
H16 1.480 -0.031 -1.799
C17 -0.764 -2.141 -0.385
H18 -2.393 1.482 1.062
C19 -0.296 2.528 1.114
C20 -1.325 -2.616 0.570

Bonds of each atom but hydrogen, with their lengths:
N1: C6 1.350, H8 1.007, C19 1.435
N4: H2 1.011, C10 1.457, H11 1.014
C6: N1 1.350, C10 1.529, O15 1.223
C7: H9 1.090, C10 1.536, H13 1.089, C17 1.461
C10: N4 1.457, C6 1.529, C7 1.536, H16 1.091
S12: H18 1.338, C19 1.822
O15: C6 1.223
C17: C7 1.461, C20 1.205
C19: N1 1.435, H5 1.084, S12 1.822, H14 1.086
C20: H3 1.062, C17 1.205

Double bond: C6=O15
Triple bond: C17#C20

SMILES: C#CC[C@H](N)C(=O)NCS

Atoms in the order of the SMILES: C20, C17, C7, C10, N4, C6, O15, N1, C19, S12

atom x y z
O1 -3.102 -0.626 1.069
H2 -3.829 0.601 -0.487
H3 -4.216 0.966 1.932
H4 5.003 -0.477 1.271
C5 2.845 -1.025 0.901
C6 -1.645 0.627 -0.492
H7 4.334 1.652 -0.303
C8 -1.423 -0.438 -1.574
H9 -1.564 1.630 -0.923
C10 0.093 -0.649 -1.608
C11 4.054 -0.260 0.816
H12 -2.398 1.009 2.239
H13 0.384 -1.582 -2.084
C14 1.918 -0.359 0.168
O15 2.465 0.768 -0.368
O16 -0.245 1.108 1.446
C17 0.491 -0.599 -0.129
H18 0.193 -1.536 0.353
H19 0.582 0.170 -2.138
C20 -3.218 0.702 1.607
C21 -2.981 0.488 0.182
H22 2.684 -1.942 1.439
H23 -1.913 -1.363 -1.262
H24 -1.832 -0.147 -2.539
C25 -0.445 0.469 0.445
C26 3.762 0.810 0.039

Bonds of each atom but hydrogen, with their lengths:
O1: C20 1.438, C21 1.429
C5: C11 1.433, C14 1.357, H22 1.075
C6: C8 1.534, H9 1.095, C21 1.503, C25 1.531
C8: C6 1.534, C10 1.531, H23 1.092, H24 1.088
C10: C8 1.531, H13 1.087, C17 1.532, H19 1.091
C11: H4 1.075, C5 1.433, C26 1.354
C14: C5 1.357, O15 1.363, C17 1.477
O15: C14 1.363, C26 1.360
O16: C25 1.204
C17: C10 1.532, C14 1.477, H18 1.095, C25 1.532
C20: O1 1.438, H3 1.082, H12 1.080, C21 1.460
C21: O1 1.429, H2 1.086, C6 1.503, C20 1.460
C25: C6 1.531, O16 1.204, C17 1.532
C26: H7 1.074, C11 1.354, O15 1.360

Double bond: O16=C25
Aromatic bonds: C5:C11, C5:C14, C11:C26, C14:O15, O15:C26

SMILES: O=C1[C@H](c2ccco2)CC[C@H]1[C@@H]1CO1

Atoms in the order of the SMILES: O16, C25, C17, C14, C5, C11, C26, O15, C10, C8, C6, C21, C20, O1